Calculated conformers (isolated molecules, atoms numbered as in the SMILES, hydrogens last, ±0.1 kcal/mol):

**CO[C@H]1CC[C@@H](c2ccc(C(F)(F)F)cc2)C1**

conformer: shape | relative energy (kcal/mol)
- 1: C1-O2-C3-C4 169°; C5-C6-C7-C8 -116°; C9-C10-C11-F12 -151° | 0.00
- 2: C1-O2-C3-C4 76°; C5-C6-C7-C8 -113°; C9-C10-C11-F12 -151° | 0.01
- 3: C1-O2-C3-C4 173°; C5-C6-C7-C8 -119°; C9-C10-C11-F12 -147° | 1.52
- 4: C1-O2-C3-C4 72°; C5-C6-C7-C8 55°; C9-C10-C11-F12 140° | 1.99

**O=[N+]([O-])OCCCCBr**

- 1: O1-N2-O4-C5 -1°; N2-O4-C5-C6 -180°; O4-C5-C6-C7 58°; C5-C6-C7-C8 53°; C6-C7-C8-Br9 58° | 0.00
- 2: O1-N2-O4-C5 1°; N2-O4-C5-C6 179°; O4-C5-C6-C7 -62°; C5-C6-C7-C8 -177°; C6-C7-C8-Br9 66° | 0.00
- 3: O1-N2-O4-C5 -174°; N2-O4-C5-C6 77°; O4-C5-C6-C7 49°; C5-C6-C7-C8 51°; C6-C7-C8-Br9 57° | 0.12
- 4: O1-N2-O4-C5 -6°; N2-O4-C5-C6 -78°; O4-C5-C6-C7 -57°; C5-C6-C7-C8 179°; C6-C7-C8-Br9 66° | 0.28
- 5: O1-N2-O4-C5 0°; N2-O4-C5-C6 179°; O4-C5-C6-C7 -65°; C5-C6-C7-C8 -175°; C6-C7-C8-Br9 -65° | 0.58

17
O=[N+]([O-])OCCCCBr conformer 1, 0.00 kcal/mol
O 3.00 1.19 0.40
N 2.45 1.20 -0.67
O 2.91 1.33 -1.77
O 1.06 1.03 -0.69
C 0.49 0.83 0.63
C -1.00 0.66 0.41
C -1.37 -0.49 -0.52
C -0.77 -1.83 -0.15
Br -1.28 -2.39 1.65
H 0.95 -0.04 1.09
H 0.71 1.70 1.25
H -1.41 1.59 0.02
H -1.44 0.50 1.39
H -1.03 -0.26 -1.53
H -2.45 -0.58 -0.55
H 0.31 -1.82 -0.15
H -1.13 -2.62 -0.80

17
O=[N+]([O-])OCCCCBr conformer 2, 0.00 kcal/mol
O 1.86 2.09 -2.33
N 1.13 2.53 -1.48
O 0.98 3.66 -1.10
O 0.31 1.62 -0.80
C 0.48 0.26 -1.24
C -0.46 -0.57 -0.39
C -0.14 -0.51 1.09
C -1.03 -1.39 1.94
Br -0.76 -3.28 1.55
H 0.25 0.19 -2.30
H 1.52 -0.03 -1.08
H -0.38 -1.60 -0.74
H -1.49 -0.24 -0.57
H -0.26 0.52 1.45
H 0.91 -0.79 1.26
H -2.08 -1.20 1.75
H -0.83 -1.28 2.99

17
O=[N+]([O-])OCCCCBr conformer 3, 0.12 kcal/mol
O -0.43 3.31 -0.98
N -0.47 2.18 -1.37
O -0.12 1.73 -2.43
O -1.02 1.29 -0.43
C -0.95 -0.09 -0.83
C 0.44 -0.68 -0.65
C 1.05 -0.41 0.73
C 0.17 -0.76 1.91
Br -0.37 -2.64 1.88
H -1.66 -0.55 -0.15
H -1.30 -0.20 -1.85
H 1.10 -0.30 -1.42
H 0.35 -1.76 -0.80
H 1.28 0.65 0.82
H 1.99 -0.95 0.80
H 0.69 -0.63 2.85
H -0.75 -0.19 1.92

17
O=[N+]([O-])OCCCCBr conformer 4, 0.28 kcal/mol
O 2.02 -1.41 1.65
N 1.02 -2.07 1.51
O 0.47 -2.80 2.29
O 0.37 -2.03 0.27
C 0.94 -1.08 -0.66
C 0.51 0.34 -0.36
C -1.00 0.51 -0.37
C -1.45 1.92 -0.05
Br -0.90 3.19 -1.43
H 2.02 -1.18 -0.66
H 0.53 -1.42 -1.61
H 0.96 0.99 -1.12
H 0.92 0.66 0.60
H -1.45 -0.14 0.39
H -1.41 0.21 -1.33
H -1.00 2.29 0.87
H -2.53 2.01 0.01

**C=CO[C@H](/C=C/CC#N)c1ccc(OC)cc1**

- 1: C1-C2-O3-C4 -3°; C2-O3-C4-C5 -164°; O3-C4-C5-C6 -2°; C5-C6-C7-C8 -2°; O3-C4-C10-C11 -144° | 0.00
- 2: C1-C2-O3-C4 -3°; C2-O3-C4-C5 -164°; O3-C4-C5-C6 1°; C5-C6-C7-C8 -122°; O3-C4-C10-C11 -144° | 1.00
- 3: C1-C2-O3-C4 7°; C2-O3-C4-C5 -81°; O3-C4-C5-C6 -7°; C5-C6-C7-C8 -2°; O3-C4-C10-C11 -132° | 1.02
- 4: C1-C2-O3-C4 -4°; C2-O3-C4-C5 -164°; O3-C4-C5-C6 122°; C5-C6-C7-C8 -124°; O3-C4-C10-C11 29° | 1.06
- 5: C1-C2-O3-C4 -174°; C2-O3-C4-C5 -172°; O3-C4-C5-C6 -1°; C5-C6-C7-C8 0°; O3-C4-C10-C11 -139° | 1.18

**C=CO[C@H](/C=C\CC#N)c1ccc(OC)cc1**

- 1: C1-C2-O3-C4 -4°; C2-O3-C4-C5 -165°; O3-C4-C5-C6 120°; C5-C6-C7-C8 81°; O3-C4-C10-C11 -152° | 0.00
- 2: C1-C2-O3-C4 -4°; C2-O3-C4-C5 -165°; O3-C4-C5-C6 134°; C5-C6-C7-C8 -135°; O3-C4-C10-C11 -150° | 0.62
- 3: C1-C2-O3-C4 -3°; C2-O3-C4-C5 -165°; O3-C4-C5-C6 145°; C5-C6-C7-C8 -139°; O3-C4-C10-C11 39° | 0.64
- 4: C1-C2-O3-C4 -4°; C2-O3-C4-C5 -166°; O3-C4-C5-C6 138°; C5-C6-C7-C8 -136°; O3-C4-C10-C11 37° | 0.66
- 5: C1-C2-O3-C4 0°; C2-O3-C4-C5 -72°; O3-C4-C5-C6 -48°; C5-C6-C7-C8 100°; O3-C4-C10-C11 -26° | 1.10